# Enthalpies of isomers, computed (isolated molecules, 298.15 K, ±1.9 kJ/mol)

## C9H8F4S

| isomer | ΔH relative to the lowest isomer listed (kJ/mol) |
| --- | --- |
| F[C@H](S)Cc1ccc(C(F)(F)F)cc1 | 0 |
| Cc1cccc(SCC(F)(F)F)c1F | 4 |
| FCSCc1ccc(C(F)(F)F)cc1 | 18 |

## C15H30FNO2S2Si

| isomer | ΔH relative to the lowest isomer listed (kJ/mol) |
| --- | --- |
| CS[C@H]1C[C@H]2CCCCC[C@@H]2C[C@]1(F)[Si](C)(C)CS(N)(=O)=O | 0 |
| CS[C@H]1C[C@H]2CCCCC[C@H]2C[C@]1(F)[Si](C)(C)CS(N)(=O)=O | 7 |
| CS[C@H]1C[C@H]2CCCCC[C@@H]2C[C@@]1(F)[Si](C)(C)CS(N)(=O)=O | 10 |
| CS[C@H]1C[C@H]2CCCCC[C@H]2C[C@@]1(F)[Si](C)(C)CS(N)(=O)=O | 13 |